A distorted molecule: computed positions (Å) and forces (kJ/mol/Å, ±0.9); atoms in the order of the SMILES, hydrogens last

Fc1ccc(Oc2ccccc2)o1

Energy above the relaxed shape: 545.0 kJ/mol

{"atoms": ["F", "C", "C", "C", "C", "O", "C", "C", "C", "C", "C", "C", "O", "H", "H", "H", "H", "H", "H", "H"],
 "positions": [[0.391, 3.071, 2.934], [-0.469, 2.076, 2.527], [-1.302, 1.441, 3.152], [-1.862, 0.435, 1.897], [-1.171, 1.032, 0.821], [-1.266, 0.562, -0.431], [-0.062, -0.178, -1.068], [0.726, -0.766, -0.168], [1.719, -1.433, -0.932], [1.87, -1.612, -2.179], [0.854, -1.135, -2.918], [-0.239, -0.37, -2.294], [-0.379, 1.969, 1.066], [-1.632, 1.225, 4.107], [-2.477, -0.308, 2.099], [0.765, -0.566, 0.781], [2.653, -1.977, -0.139], [2.502, -2.301, -2.762], [0.634, -1.125, -4.031], [-1.02, 0.125, -2.875]],
 "forces": [[-105.2, -130.4, -60.0], [662.6, 672.0, -435.2], [-579.8, -694.4, -128.8], [516.0, 711.4, 57.4], [-458.8, -650.8, 10.0], [113.7, 0.5, -142.0], [-505.5, 332.6, 833.5], [304.6, -175.0, -647.3], [396.4, -181.5, 1182.1], [45.5, -216.5, -685.0], [-503.2, 307.3, -289.8], [180.3, -162.7, -783.3], [250.8, 308.4, 396.2], [-8.7, 28.4, 158.7], [-256.0, -307.6, 15.8], [17.7, 65.0, 490.3], [-268.3, 151.0, -236.8], [45.9, 58.0, 111.9], [118.8, -75.6, 126.3], [33.1, -40.2, 25.9]]}

Bond to hydrogen, length, relaxed length, force on H away from its neighbour:
C3–H14 1.033 1.073 143.5
C4–H15 0.985 1.075 394.9
C8–H16 0.971 1.081 493.5
C9–H17 1.341 1.080 -388.3
C10–H18 1.102 1.081 -69.1
C11–H19 1.135 1.080 -147.6
C12–H20 1.092 1.080 -55.7